Geometry, computed (gas phase, Å, at the energy minimum):

18
C4H9ClN2OS
N 0.1273 -0.5999 1.2179
H 0.3973 -1.3145 1.8697
Cl -1.5861 -0.8855 -2.9359
C 2.3947 0.4875 -0.2063
H 1.3739 0.7066 2.1795
H -2.7089 0.7917 -1.7440
S -1.6933 -2.3962 0.5750
O 1.2457 1.2247 0.1842
C -2.2794 -0.1546 -1.4383
H 2.1399 -0.5467 -0.4395
H -0.1422 1.4418 1.5920
H -3.0290 -0.8463 -1.0748
H 3.1463 0.5058 0.5868
N -1.2995 0.0568 -0.4366
H 2.7909 0.9733 -1.0915
C -0.9378 -0.9302 0.4353
H -0.5919 0.7527 -0.6343
C 0.6521 0.7329 1.3607
SMILES: COCNC(=S)NCCl

24
C7H13NO3
H -2.4493 1.5466 -1.7277
C -1.8584 0.3458 -0.1054
H -1.3819 -0.4710 -2.7158
C 0.5972 -0.1313 -1.9990
H 1.0405 -2.0878 1.9064
C -0.7736 0.3784 -2.3991
C -0.6338 -0.9466 1.3381
H 0.8577 0.7856 2.9302
H -1.3097 -1.7646 1.0744
C 1.4116 -0.0488 2.4940
H 1.0762 -0.5819 -2.8720
C -1.5149 1.1728 -1.3152
H 1.3461 0.7392 0.7415
H 0.5189 -0.9009 -1.2267
O 2.0376 0.3450 1.2882
H 2.2233 0.6477 -1.2537
N -0.7779 0.2061 0.8145
C 0.4791 -1.2316 2.2905
O -2.9479 -0.1366 0.0966
O 1.3593 0.9688 -1.5221
H -0.6584 1.0327 -3.2635
H -0.8940 2.0102 -1.0025
H 2.2055 -0.3254 3.1848
H 0.0467 -1.5525 3.2434
SMILES: O=C(CCCO)/N=C/CCO

55
C20H31NO3
O -2.5190 3.2234 -0.0751
C -2.4025 -2.8958 1.9551
C 0.1116 1.0879 0.7833
H 3.0001 3.7110 -1.0994
C -0.3627 -3.8193 0.8925
H -0.0432 3.2125 0.8001
H -1.7564 -4.9610 2.0936
H 0.2204 1.1415 1.8691
H -2.3756 -4.5066 0.5172
H 2.1330 2.4969 1.5590
H 0.9034 2.2937 -1.9001
H 3.0311 -0.7639 0.1386
C 0.4695 -1.3527 1.0534
O 0.6373 -1.4549 2.2512
C 0.1233 2.7260 -1.2672
C -1.1704 2.0441 -1.7132
H 2.5721 1.3044 -1.1815
H -1.0561 0.9610 -1.7564
H -1.9363 -2.6924 -0.9779
H 1.7348 -2.9050 -0.6832
H -0.7453 4.6870 -0.9985
H 2.6683 0.1256 1.6261
C -2.3839 2.3319 -0.8716
C -1.5744 -1.9458 -0.2663
C 2.4732 0.0782 0.5544
H 0.3433 -3.9102 1.7181
C 0.9592 -0.1172 0.3104
H -1.7428 -2.5311 2.7441
H -3.3634 -3.1206 2.4177
H -1.4195 2.3564 -2.7312
C 0.4951 2.4720 0.2044
H -3.5870 -1.8380 0.4702
H -0.0641 4.4238 -2.6096
N 4.0067 2.2136 0.0967
C -0.2147 -2.4210 0.2387
C -2.5785 -1.8010 0.8851
H -0.9430 0.8702 0.6020
C 3.1382 3.4259 -0.0522
C 0.0759 4.2278 -1.5456
H 3.4466 4.2884 0.5346
H -0.6174 -4.8298 -1.0402
C 0.1851 -4.4480 -0.4097
C 1.9878 2.5467 0.4766
C -1.7734 -4.1542 1.3602
H 4.7022 2.1114 -0.6324
H 0.8019 -0.2717 -0.7627
C 2.7879 1.3922 -0.1066
C 0.6709 -3.0530 -0.8703
H 1.0009 4.7108 -1.2348
H -1.4895 -1.0116 -0.8254
O -3.3673 1.4375 -1.1216
H 0.4456 -2.7569 -1.8945
H -2.4701 -0.8195 1.3508
H -4.1148 1.6975 -0.5679
H 0.9459 -5.2180 -0.3079
SMILES: C[C@H](CC(=O)O)[C@H]1C[C@H](C(=O)[C@]23CCCC[C@H]2CC3)C[C@@H]2NC[C@@H]12

55
C20H31NO3
H -2.4591 -0.6892 -0.2326
C 1.0387 -3.6655 0.0865
O -0.3562 -1.4985 -1.0335
H -4.1465 0.8008 -1.2129
H 1.0069 2.6278 -2.0543
C -1.1013 2.9327 -1.5949
H 4.0469 -3.1091 0.6374
H 0.8876 1.1752 -0.6049
C 1.0598 -2.6776 2.0042
H 0.5013 -1.9872 2.6369
C 0.2064 -1.2851 0.0226
H 0.6787 0.0408 1.6056
C -1.2375 1.5565 -0.9362
C -3.9363 1.2864 -0.2549
H 2.1415 -3.2149 3.7810
C 0.2865 -3.8819 1.4206
C 3.4966 -2.1392 2.4682
H -2.2610 4.2596 -2.8587
H -2.3037 2.1378 0.8224
O 1.1448 4.3259 -4.1716
H 2.6488 -4.0902 2.3523
C -2.4220 1.4305 -0.0061
H -2.5985 2.5399 -3.1064
C 0.0939 2.9753 -2.5417
H 1.9601 -4.2441 0.0425
C 1.3013 -2.2123 0.5328
H -0.0637 2.3203 -3.4003
H -4.5758 -0.4547 0.7790
C -2.5318 0.0366 0.5854
H 4.6954 -1.4863 0.7846
C 0.4089 4.3584 -3.0391
C 2.3441 -3.1039 2.7146
H 3.2314 -1.1357 2.8173
N -3.9507 0.3330 0.9005
H 2.8003 -1.6220 -0.8842
H 2.5615 -0.4661 0.4143
H -0.7763 -3.6690 1.3055
H -1.5266 0.4719 2.4178
C -0.0324 1.2354 -0.0206
H 1.3350 5.2463 -4.3928
H -4.5714 2.1608 -0.1301
C -2.3722 3.3003 -2.3557
H -3.2265 3.3770 -1.6866
H 0.0852 2.0850 0.6606
O 0.0941 5.3920 -2.5092
H -1.5106 -1.2495 2.0203
H -0.9379 3.6790 -0.8114
C -0.1047 -0.0469 0.8501
C -1.4560 -0.2440 1.5967
H -1.3100 0.7933 -1.7174
H 0.4841 -3.7839 -0.8398
H 4.3741 -2.4522 3.0348
C 3.8130 -2.0969 0.9785
H 0.4085 -4.8357 1.9310
C 2.6333 -1.5362 0.1920
SMILES: C[C@H](CC(=O)O)[C@H]1C[C@H](C(=O)[C@@]23CCCC[C@@H]2CC3)C[C@H]2NC[C@H]12

55
C20H31NO3
H 3.6891 -1.4745 -0.8534
H 2.2947 2.6974 0.8890
H -2.8925 0.5101 2.8833
C -2.6048 -0.5394 2.9237
C 2.7756 1.3801 -1.8895
H -1.7620 -1.1517 -0.4328
C -2.1592 -0.4572 0.3174
H -1.0026 1.2385 -0.3237
H -3.3102 -1.0731 3.5649
H 1.1024 -1.7958 1.8632
H 2.7849 3.6417 -1.8671
H 4.0802 1.1166 0.7089
H -1.0288 -1.1033 4.2146
H -4.9176 1.6857 -0.0351
H 3.0339 -0.1861 1.2296
C 0.3127 -0.0736 0.8233
C -2.3710 -1.2815 1.5840
H -5.2615 -0.4790 -1.2424
H 5.5401 0.9191 -1.2450
H 3.4189 -0.2485 -3.0969
H 0.1235 -2.1931 0.4592
H 5.6335 -0.5625 -2.1777
O -3.7453 -3.1968 -1.0833
H 1.0328 2.7002 -0.3635
H -3.0335 -2.4079 -3.0879
H -3.0652 -2.0976 1.3956
C 3.0299 2.7706 -1.2640
C 0.1947 -1.5233 1.3195
C 3.8757 0.6077 -2.5950
H 5.0706 -1.0963 0.1680
O -3.4434 -1.6422 -2.6660
N -1.1828 -0.7421 3.2834
H -4.5516 0.7971 1.4381
H 0.8215 0.5199 1.5823
C 2.3035 0.9036 -0.4940
O 0.8266 -0.7172 -1.4182
C -1.0193 -1.7381 2.1955
H -4.8947 -1.3628 0.2439
H -3.4186 2.0065 0.8309
C 4.3048 -0.6549 -0.4713
C 1.1263 -0.0321 -0.4589
C 3.4456 0.3044 0.3433
C -3.8669 -2.0574 -1.4538
H 4.0500 2.8708 -0.8938
C -1.0673 0.5838 0.5493
H -1.3243 1.2118 1.4025
C 2.0512 2.3910 -0.1272
C -4.4607 -0.9329 -0.6568
C -3.4274 0.1482 -0.3047
H -1.0567 -2.7737 2.5444
H -3.1089 0.6074 -1.2448
C -4.1128 1.2213 0.5352
H 1.8981 1.4401 -2.5361
H 4.3238 1.2321 -3.3717
C 4.9451 0.0891 -1.6385
SMILES: C[C@H](CC(=O)O)[C@H]1C[C@H](C(=O)[C@@]23CCCC[C@@H]2CC3)C[C@H]2NC[C@@H]12